**Calculated conformers (gas phase, atoms numbered as in the SMILES, hydrogens last, machine-learned potential, ±0.4 kJ/mol)**

**CC(=O)COC(=O)OB(O)C1CCCC1**

conformer: shape | relative energy (kJ/mol)
1: C1-C2-C4-O5 -174°; C2-C4-O5-C6 72°; C4-O5-C6-O7 6°; O5-C6-O8-B9 180°; C6-O8-B9-O10 0°; hydrogen bond O10-H···O7 1.87 Å | 0.00
2: C1-C2-C4-O5 8°; C2-C4-O5-C6 78°; C4-O5-C6-O7 -2°; O5-C6-O8-B9 180°; C6-O8-B9-O10 0°; hydrogen bond O10-H···O7 1.88 Å | 1.77
3: C1-C2-C4-O5 -2°; C2-C4-O5-C6 180°; C4-O5-C6-O7 0°; O5-C6-O8-B9 180°; C6-O8-B9-O10 0°; hydrogen bond O10-H···O7 1.88 Å | 4.31
4: C1-C2-C4-O5 -4°; C2-C4-O5-C6 177°; C4-O5-C6-O7 0°; O5-C6-O8-B9 180°; C6-O8-B9-O10 1°; hydrogen bond O10-H···O7 1.87 Å | 5.50
5: C1-C2-C4-O5 -175°; C2-C4-O5-C6 -179°; C4-O5-C6-O7 0°; O5-C6-O8-B9 180°; C6-O8-B9-O10 1°; hydrogen bond O10-H···O7 1.87 Å | 12.20

**CC(=O)COC(=O)Oc1nnsn1**

1: C1-C2-C4-O5 -1°; C2-C4-O5-C6 82°; C4-O5-C6-O7 -1°; O5-C6-O8-C9 -179°; C6-O8-C9-N10 88° | 0.00
2: C1-C2-C4-O5 -17°; C2-C4-O5-C6 88°; C4-O5-C6-O7 4°; O5-C6-O8-C9 13°; C6-O8-C9-N10 66° | 4.87
3: C1-C2-C4-O5 -173°; C2-C4-O5-C6 73°; C4-O5-C6-O7 5°; O5-C6-O8-C9 -5°; C6-O8-C9-N10 -74° | 6.64
4: C1-C2-C4-O5 175°; C2-C4-O5-C6 -71°; C4-O5-C6-O7 -8°; O5-C6-O8-C9 -5°; C6-O8-C9-N10 -83° | 8.76